Distorted molecules, computed positions (Å), displacements from the relaxed shape (Å), forces (eV/Å, ±0.009) and work on the way back, half of force times distance (eV). Atoms in the order of the SMILES, hydrogens last

C=CCC[C@@H](Cl)CN:

atom x y z dx dy dz Fx Fy Fz work
C1 2.438 1.488 0.606 -0.115 0.033 -0.016 3.749 -2.434 1.366 0.267
C2 2.210 0.541 -0.344 -0.035 0.031 -0.080 3.294 -1.398 3.858 0.234
C3 1.232 0.659 -1.389 0.042 0.008 -0.072 -1.628 -0.121 2.029 0.108
C4 0.089 -0.306 -1.168 0.057 0.021 -0.052 -1.898 -1.746 2.010 0.125
C5 -0.683 -0.094 0.258 0.042 0.039 0.075 -9.403 -0.107 -13.465 0.704
Cl6 -1.504 1.566 0.209 -0.022 0.059 0.002 0.648 -1.556 0.447 0.053
C7 -1.679 -1.280 0.397 0.131 -0.113 0.012 -7.647 9.749 -0.031 1.052
N8 -2.550 -1.068 1.723 -0.133 -0.036 0.022 7.542 3.182 -2.902 0.591
H9 2.038 2.450 0.557 -0.008 0.039 -0.061 -0.776 1.347 0.091 -0.027
H10 3.388 1.320 1.463 0.069 0.021 0.094 -3.170 0.463 -2.624 0.228
H11 2.832 -0.418 -0.136 0.066 0.024 0.089 -1.272 1.406 -0.865 0.064
H12 1.692 0.389 -2.276 0.063 -0.072 0.024 0.604 0.526 -2.252 0.027
H13 0.888 1.666 -1.125 0.077 -0.006 0.199 -0.391 0.149 -1.731 0.188
H14 0.352 -1.436 -1.157 -0.068 -0.086 -0.044 0.217 1.831 0.000 0.086
H15 -0.715 -0.262 -1.905 -0.047 -0.013 0.046 0.239 0.379 -0.251 0.014
H16 -0.115 -0.208 0.891 -0.064 -0.073 -0.146 10.374 -0.588 11.884 1.178
H17 -1.356 -2.187 0.438 -0.020 -0.038 0.110 2.281 -5.335 -0.471 -0.053
H18 -2.591 -0.896 -0.472 -0.073 0.196 -0.023 2.839 -2.189 1.650 0.337
H19 -2.852 -0.139 1.699 0.039 0.001 -0.068 -1.330 0.837 0.242 0.034
H20 -3.063 -1.799 1.870 0.050 -0.049 0.026 -4.272 -4.398 1.012 -0.014

Sum of the work: 5.194 eV. Energy above the relaxed shape: 5.071 eV

CS[C@@H]1C[C@@H]1c1ccc(F)cc1:

atom x y z dx dy dz Fx Fy Fz work
C1 -0.233 1.140 2.431 0.000 0.000 0.000 0.009 0.021 0.015 0.000
S2 -1.237 1.951 1.174 0.000 0.000 0.000 -0.005 -0.002 0.002 0.000
C3 0.013 2.276 -0.034 0.000 0.000 0.000 0.024 0.031 0.013 0.000
C4 -0.363 2.152 -1.481 0.000 0.000 0.000 -0.014 -0.004 -0.025 0.000
C5 0.605 1.166 -0.896 0.000 0.000 0.000 -0.001 0.012 -0.003 0.000
C6 0.299 -0.271 -0.687 0.000 0.000 0.000 0.038 0.004 -0.007 0.000
C7 -0.995 -0.796 -0.714 0.000 0.000 0.000 0.032 -0.014 0.003 0.000
C8 -1.225 -2.146 -0.472 0.000 0.000 0.000 -0.012 -0.044 0.005 0.000
C9 -0.146 -2.970 -0.211 0.000 0.000 0.000 -0.086 0.138 -0.027 0.000
F10 -0.365 -4.276 0.024 0.000 0.000 0.000 0.021 0.014 -0.004 0.000
C11 1.152 -2.494 -0.189 0.000 0.000 0.000 -4.989 4.022 -1.201 0.000
C12 1.360 -1.142 -0.429 0.000 0.000 0.000 -0.108 0.041 -0.013 0.000
H13 -0.891 0.908 3.265 0.000 0.000 0.000 -0.006 0.001 0.000 0.000
H14 0.557 1.803 2.776 0.000 0.000 0.000 -0.006 -0.005 -0.002 0.000
H15 0.193 0.220 2.039 0.000 0.000 0.000 0.008 -0.014 -0.010 0.000
H16 0.698 3.073 0.226 0.000 0.000 0.000 -0.012 -0.017 -0.003 0.000
H17 -1.363 1.801 -1.694 0.000 0.000 0.000 0.006 -0.002 0.004 0.000
H18 0.017 2.890 -2.171 0.000 0.000 0.000 -0.005 -0.002 0.006 0.000
H19 1.643 1.345 -1.148 0.000 0.000 0.000 -0.012 -0.006 0.004 0.000
H20 -1.837 -0.154 -0.917 0.000 0.000 0.000 -0.015 0.012 0.002 0.000
H21 -2.223 -2.559 -0.486 0.000 0.000 0.000 0.002 0.007 -0.005 0.000
H22 1.872 -3.089 -0.013 -0.098 0.080 -0.023 5.129 -4.185 1.240 0.433
H23 2.371 -0.753 -0.413 0.000 0.000 0.000 0.001 -0.007 0.006 0.000

Sum of the work: 0.433 eV. Energy above the relaxed shape: 0.384 eV

CC#CC[C@@H](F)OC(C)=O:

atom x y z dx dy dz Fx Fy Fz work
C1 -0.046 3.251 -1.551 -0.008 -0.016 -0.115 0.840 2.062 7.752 0.466
C2 0.232 2.274 -0.342 0.019 -0.075 -0.013 -1.311 4.607 -5.556 0.149
C3 0.429 1.523 0.525 0.010 -0.076 -0.067 0.358 -0.916 2.192 0.037
C4 0.669 0.710 1.639 -0.019 0.042 -0.045 -0.762 -1.361 3.146 0.092
C5 0.931 -0.666 1.144 -0.009 0.065 -0.025 -2.750 -1.900 2.228 0.077
F6 1.233 -1.511 2.233 -0.055 0.022 0.005 0.577 0.831 -0.789 0.009
O7 -0.305 -1.253 0.651 -0.053 -0.029 0.024 2.767 1.052 0.219 0.086
C8 -0.006 -2.264 -0.261 0.121 -0.058 0.052 -19.660 5.669 4.795 1.229
C9 -1.461 -2.659 -0.773 0.017 -0.005 -0.002 -0.038 0.178 2.063 0.003
O10 0.915 -2.609 -0.639 -0.013 0.012 0.060 16.894 -5.839 -5.924 0.323
H11 0.760 3.992 -1.547 0.006 -0.016 -0.037 -0.103 -0.301 -0.299 -0.008
H12 -0.074 2.697 -2.333 0.011 -0.029 0.046 -0.301 -3.120 -5.298 0.078
H13 -0.969 3.797 -1.333 0.014 0.008 -0.036 0.080 -0.339 -0.279 -0.004
H14 1.552 1.010 2.247 -0.019 0.030 0.007 -0.564 0.011 -0.466 -0.004
H15 -0.239 0.642 2.362 -0.088 0.013 -0.017 1.480 0.254 -1.212 0.053
H16 1.685 -0.685 0.420 -0.055 0.103 -0.016 1.197 -0.465 -0.932 0.049
H17 -2.066 -3.030 0.155 -0.012 -0.025 0.072 0.952 0.771 -1.803 0.080
H18 -1.946 -1.749 -1.210 0.064 0.061 -0.005 0.420 -0.921 0.490 0.016
H19 -1.372 -3.452 -1.492 -0.005 -0.006 0.011 -0.074 -0.272 -0.326 0.001

Sum of the work: 2.732 eV. Energy above the relaxed shape: 2.530 eV

C=C(CO/C=C/S(C)(=O)=O)P(C)C:

atom x y z dx dy dz Fx Fy Fz work
C1 -0.846 -0.436 -2.887 0.085 -0.076 0.095 -8.741 0.871 -10.818 0.918
C2 -0.090 -0.395 -1.960 -0.007 -0.143 -0.007 7.256 1.980 9.633 0.201
C3 -0.586 0.149 -0.617 0.005 -0.148 0.037 -2.051 6.421 -4.088 0.556
O4 -0.276 -0.674 0.331 -0.054 -0.078 -0.072 0.098 -2.143 4.223 0.071
C5 -0.670 -0.276 1.583 -0.109 -0.054 -0.056 3.853 -4.336 0.630 0.111
C6 -1.114 0.874 1.934 0.100 -0.018 -0.065 -4.035 4.330 1.249 0.281
S7 -1.551 1.030 3.726 0.063 -0.070 0.046 -7.552 10.668 -7.736 0.789
C8 -0.591 2.442 4.164 -0.029 0.026 -0.047 1.847 -1.608 3.970 0.141
O9 -1.283 -0.114 4.322 -0.060 -0.033 -0.071 3.000 -8.589 5.458 0.142
O10 -3.013 1.527 3.740 -0.050 -0.052 -0.014 4.635 -1.340 0.044 0.081
P11 1.823 -0.519 -1.898 0.097 -0.009 0.156 -1.512 -1.134 -3.093 0.309
C12 1.986 -1.002 -3.869 0.054 -0.044 -0.051 -5.142 2.672 3.176 0.279
C13 1.792 -2.244 -1.267 -0.089 -0.056 0.052 5.517 -0.427 -4.894 0.361
H14 -0.577 -0.574 -3.959 0.035 0.102 0.005 0.204 -0.365 0.969 0.013
H15 -1.965 -0.054 -2.928 0.015 0.063 -0.064 2.083 -1.029 0.869 0.045
H16 -0.133 1.391 -0.442 0.006 0.119 0.009 -0.561 -3.438 -0.334 0.208
H17 -1.727 0.474 -0.686 -0.049 0.073 -0.017 1.828 -1.216 0.175 0.091
H18 -0.237 -1.001 2.401 0.027 -0.055 0.017 -1.197 1.316 -1.814 0.068
H19 -1.734 1.646 1.312 -0.154 -0.007 -0.018 1.722 -1.507 1.096 0.137
H20 0.520 2.135 4.160 0.046 0.031 0.044 -1.699 0.606 -0.072 0.031
H21 -0.905 2.639 5.267 -0.090 0.037 0.015 0.667 -0.484 -1.636 0.051
H22 -0.774 3.361 3.694 -0.007 0.063 0.083 -0.485 0.684 -1.342 0.032
H23 2.901 -1.212 -4.107 -0.074 0.027 -0.143 5.341 -1.472 -1.181 0.133
H24 1.692 -0.101 -4.407 -0.032 -0.002 0.048 0.026 0.070 0.025 0.000
H25 1.272 -1.763 -4.125 -0.031 0.034 -0.008 -0.102 -0.516 0.114 0.008
H26 1.247 -2.865 -1.929 0.051 0.030 -0.139 -1.234 -0.550 0.055 0.044
H27 1.585 -2.146 -0.296 -0.091 0.000 -0.042 -0.734 -0.698 3.707 0.044
H28 2.972 -2.680 -1.573 0.066 -0.151 -0.108 -3.027 1.236 1.617 0.281

Sum of the work: 5.425 eV. Energy above the relaxed shape: 5.516 eV